**Conformers (calculated, isolated molecules, atoms numbered as in the SMILES, hydrogens last, machine-learned potential, ±0.4 kJ/mol)**

**CSc1ccc(/C=C\NC(C)=O)c(Nc2nnno2)c1CCO**

conformer  shape                                                                                                                              relative energy (kJ/mol)
1          C1-S2-C3-C4 -2°; C5-C6-C7-C8 56°; C7-C8-N9-C10 179°; C8-N9-C10-C11 -171°; C6-C13-N14-C15 66°; hydrogen bond N14-H···O23 1.98 Å     0.00
2          C1-S2-C3-C4 71°; C5-C6-C7-C8 -72°; C7-C8-N9-C10 177°; C8-N9-C10-C11 169°; C6-C13-N14-C15 -73°; hydrogen bond N14-H···O23 1.96 Å    0.26
3          C1-S2-C3-C4 -68°; C5-C6-C7-C8 121°; C7-C8-N9-C10 -179°; C8-N9-C10-C11 179°; C6-C13-N14-C15 -51°; hydrogen bond N14-H···O23 2.01 Å  10.20
4          C1-S2-C3-C4 60°; C5-C6-C7-C8 -52°; C7-C8-N9-C10 -178°; C8-N9-C10-C11 175°; C6-C13-N14-C15 71°; hydrogen bond N14-H···O23 1.95 Å    11.80
5          C1-S2-C3-C4 1°; C5-C6-C7-C8 60°; C7-C8-N9-C10 179°; C8-N9-C10-C11 -171°; C6-C13-N14-C15 58°                                        22.21

**CSc1ccc(/C=N/C2CCCC2)s1**

conformer  shape                                                    relative energy (kJ/mol)
1          C1-S2-C3-C4 -102°; C5-C6-C7-N8 180°; C7-N8-C9-C10 127°   0.00
2          C1-S2-C3-C4 -112°; C5-C6-C7-N8 179°; C7-N8-C9-C10 -123°  0.22
3          C1-S2-C3-C4 -106°; C5-C6-C7-N8 180°; C7-N8-C9-C10 122°   0.40
4          C1-S2-C3-C4 -103°; C5-C6-C7-N8 180°; C7-N8-C9-C10 -120°  0.62
5          C1-S2-C3-C4 156°; C5-C6-C7-N8 -179°; C7-N8-C9-C10 123°   1.27

**CSc1ccc(/C=N\O)cc1**

conformer  shape                                                    relative energy (kJ/mol)
1          C1-S2-C3-C4 179°; C5-C6-C7-N8 -179°; C7-N8-O9-H18 -180°  0.00
2          C1-S2-C3-C4 -1°; C5-C6-C7-N8 -179°; C7-N8-O9-H18 -180°   0.17

**CSc1ccc(C=O)cc1N[C@@H](c1ccc(F)cc1)S(N)(=O)=O**

conformer  shape                                                                                                                                    relative energy (kJ/mol)
1          C1-S2-C3-C4 -110°; C5-C6-C7-O8 -180°; C9-C10-N11-C12 -16°; C10-N11-C12-C13 76°; N11-C12-C13-C14 -161°; hydrogen bond N11-H···O22 2.22 Å  0.00
2          C1-S2-C3-C4 110°; C5-C6-C7-O8 180°; C9-C10-N11-C12 15°; C10-N11-C12-C13 67°; N11-C12-C13-C14 43°                                         0.97
3          C1-S2-C3-C4 61°; C5-C6-C7-O8 -179°; C9-C10-N11-C12 -18°; C10-N11-C12-C13 77°; N11-C12-C13-C14 -160°; hydrogen bond N11-H···O22 2.23 Å    2.17
4          C1-S2-C3-C4 99°; C5-C6-C7-O8 -175°; C9-C10-N11-C12 -24°; C10-N11-C12-C13 160°; N11-C12-C13-C14 49°                                       2.51
5          C1-S2-C3-C4 109°; C5-C6-C7-O8 -178°; C9-C10-N11-C12 17°; C10-N11-C12-C13 132°; N11-C12-C13-C14 50°                                       2.86

**CSc1ccc(COP(C)C)cc1C#Cc1ncno1**

conformer  shape                                                                     relative energy (kJ/mol)
1          C1-S2-C3-C4 -115°; C5-C6-C7-O8 110°; C6-C7-O8-P9 -71°; C7-O8-P9-C10 103°  0.00
2          C1-S2-C3-C4 -115°; C5-C6-C7-O8 67°; C6-C7-O8-P9 73°; C7-O8-P9-C10 157°    0.12
3          C1-S2-C3-C4 116°; C5-C6-C7-O8 114°; C6-C7-O8-P9 -73°; C7-O8-P9-C10 104°   0.29
4          C1-S2-C3-C4 -116°; C5-C6-C7-O8 -142°; C6-C7-O8-P9 81°; C7-O8-P9-C10 149°  1.31

**CSc1ccc(Cn2cnnc2NC(=O)c2nccnn2)cc1**

conformer  shape                                                                                             relative energy (kJ/mol)
1          C1-S2-C3-C4 -177°; C5-C6-C7-N8 129°; C6-C7-N8-C9 128°; N11-C12-N13-C14 137°; C12-N13-C14-O15 -4°  0.00
2          C1-S2-C3-C4 6°; C5-C6-C7-N8 134°; C6-C7-N8-C9 134°; N11-C12-N13-C14 138°; C12-N13-C14-O15 -13°    0.52
3          C1-S2-C3-C4 -179°; C5-C6-C7-N8 -50°; C6-C7-N8-C9 127°; N11-C12-N13-C14 135°; C12-N13-C14-O15 1°   1.39
4          C1-S2-C3-C4 118°; C5-C6-C7-N8 47°; C6-C7-N8-C9 -128°; N11-C12-N13-C14 -136°; C12-N13-C14-O15 3°   5.61